Geometry, computed (isolated molecules, Å, at the energy minimum):

23
C8H13NO
H 1.76 -0.72 -2.80
C 1.07 0.26 -0.20
H 1.19 0.94 -2.89
C -1.36 0.87 2.71
N -2.71 0.77 2.87
H -0.69 0.35 -1.35
H 0.73 -2.33 -1.17
H -3.09 0.93 3.78
H 2.97 0.78 0.56
C -0.87 0.51 1.35
C -0.16 -1.71 -1.12
O -0.63 1.24 3.61
H -3.29 0.36 2.16
C 0.88 -0.09 -2.71
C 0.22 -0.24 -1.35
C 2.40 0.44 -0.30
H 2.95 0.26 -1.21
H 1.09 0.88 1.89
H -1.60 0.21 0.61
H -0.86 -2.04 -1.89
H -0.62 -1.86 -0.14
H 0.19 -0.38 -3.49
C 0.44 0.56 1.08
SMILES: C=C(/C=C/C(N)=O)C(C)C